Bonds broken and formed, calculated (gas phase, 298.15 K, bond dissociation enthalpies in kJ/mol, machine-learned potential, ±2 kJ/mol):

NC(=O)c1nccc(O)n1 + Cl → NC(=O)c1nc(O)cc(Cl)n1 + [H][H]: ΔH 60 kJ/mol
  broken: C-H in NC(=O)c1nccc(O)n1 455, Cl-H in Cl 431
  formed: C-Cl in NC(=O)c1nc(O)cc(Cl)n1 391, H-H in [H][H] 435

CC(C)(C)CC(=O)Nc1cccc(Br)c1 + Br → O=C(CBr)Nc1cccc(Br)c1 + CC(C)C: ΔH 32 kJ/mol
  broken: C-C in CC(C)(C)CC(=O)Nc1cccc(Br)c1 347, Br-H in Br 365
  formed: C-Br in O=C(CBr)Nc1cccc(Br)c1 275, C-H in CC(C)C 405

CC1CC(=O)N(Cl)C1 + F → O=C1CC(F)CN1Cl + C: ΔH 37 kJ/mol
  broken: C-C in CC1CC(=O)N(Cl)C1 373, F-H in F 570
  formed: C-F in O=C1CC(F)CN1Cl 468, C-H in C 438